# Computed conformers of C[S@@](=O)[C@@H]1NC(=O)[C@H]1CC#N (gas phase, atoms numbered as in the SMILES, hydrogens last, from a machine-learned potential, ±0.1 kcal/mol)

conformer: shape, relative energy (kcal/mol)
1: C1-S2-C4-N5 -174°; C6-C8-C9-C10 169°, 0.00
2: C1-S2-C4-N5 -57°; C6-C8-C9-C10 59°, 1.21
3: C1-S2-C4-N5 -65°; C6-C8-C9-C10 166°, 1.70
4: C1-S2-C4-N5 -178°; C6-C8-C9-C10 59°, 1.78
5: C1-S2-C4-N5 40°; C6-C8-C9-C10 53°, 2.16